## Bonds broken and formed (calculated, gas phase, 298.15 K, bond dissociation enthalpies in kcal/mol, ±0.5 kcal/mol)

Fc1ccc(C2CC2)o1 + F → FC1CC1 + Fc1ccco1; broken C-C in Fc1ccc(C2CC2)o1 122.6, F-H in F 136.3; formed C-F in FC1CC1 119.8, C-H in Fc1ccco1 121.1; ΔH 258.9 - 240.9 = 18.0 kcal/mol

NCc1ccc(Br)o1 + N → NBr + NCc1ccco1; broken Br-C in NCc1ccc(Br)o1 86.0, N-H in N 107.2; formed Br-N in NBr 52.1, C-H in NCc1ccco1 119.7; ΔH 193.2 - 171.8 = 21.4 kcal/mol